Geometry, calculated (isolated molecules, Å, at the energy minimum)

**C=CC[C@@H](C)OC(=O)COc1ccccc1, C13H16O3**

Rotational constants (GHz): 0.661, 0.484, 0.350

32
C=CC[C@@H](C)OC(=O)COc1ccccc1 C13H16O3
C 1.082 1.456 -1.251
H 2.378 -1.729 -3.016
H 3.129 -1.185 -0.715
H -3.227 -2.210 -0.688
C 1.117 0.004 -3.186
C -2.182 -2.070 -0.935
H -2.385 -1.725 2.762
O 2.442 0.805 0.665
C -1.345 -0.065 1.910
C 2.442 -0.541 -1.244
H 0.704 2.349 -0.775
H -0.037 1.804 -3.041
C 0.660 1.144 -2.544
O -0.435 2.483 1.866
C 2.014 -0.836 -2.528
C -2.033 -0.066 0.548
H 1.917 2.800 0.945
C 1.821 1.820 1.413
C 1.972 0.605 -0.603
H 0.778 -0.233 -4.184
C 0.343 1.581 1.684
O 0.053 0.283 1.727
C -1.474 -1.072 -0.410
H 2.337 1.843 2.371
H -1.739 -2.768 -1.631
H -0.854 -2.157 1.996
H -1.943 0.939 0.130
C -1.356 -1.406 2.603
H -3.096 -0.257 0.708
H -1.795 0.703 2.536
H -0.859 -1.340 3.569
H -0.430 -0.959 -0.681

**C=CCCC(=O)O[C@@H](C)C[C@@H]1CO1, C10H16O3**

Rotational constants (GHz): 1.638, 0.374, 0.347

29
C=CCCC(=O)O[C@@H](C)C[C@@H]1CO1 C10H16O3
H 2.672 -0.099 -0.295
O 1.634 -2.199 -2.737
C -1.300 1.842 2.573
H 3.744 -1.942 -2.775
H -0.440 1.284 2.228
C 0.842 1.856 -0.976
H 2.659 0.132 -2.047
C -2.543 1.375 2.469
H 1.416 2.110 -0.084
C 2.957 -2.501 -2.283
H 1.528 -2.351 -0.633
C -2.948 0.054 1.885
H -3.675 0.230 1.090
H 1.341 2.286 -1.843
H 0.153 0.091 -1.997
H -0.151 2.291 -0.896
H -3.465 -0.528 2.651
H -2.167 -1.752 1.027
O 0.111 -0.214 0.041
C -1.799 -0.768 1.320
C -1.232 -0.138 0.072
H -3.359 1.990 2.832
C 2.019 -1.790 -1.420
H 3.153 -3.552 -2.116
H -1.007 -0.917 2.050
C 0.753 0.353 -1.127
H -1.110 2.812 3.008
C 2.114 -0.308 -1.211
O -1.897 0.352 -0.804

**C=CCCC(=O)O[C@@H](C)C[C@H]1CO1, C10H16O3**

Rotational constants (GHz): 1.100, 0.556, 0.409

29
C=CCCC(=O)O[C@@H](C)C[C@H]1CO1 C10H16O3
H 2.087 -1.083 0.857
O -1.150 -0.946 -0.023
H 2.731 -1.080 -2.190
C -0.464 -2.180 0.269
H -2.736 1.120 0.699
C -1.417 -3.292 -0.106
H 0.934 2.277 0.400
H 0.587 -2.175 -1.597
C 0.130 3.002 0.338
O -0.186 0.052 1.753
C 2.761 -0.671 -1.187
H -0.242 -2.197 1.335
H 1.289 -3.215 -0.353
H -1.911 3.394 0.789
C 0.826 -2.241 -0.533
H -1.669 -3.230 -1.164
C -0.911 0.098 0.792
C -1.178 2.603 0.948
H -0.452 4.901 -0.371
H -2.336 -3.219 0.473
O 1.616 0.104 -0.821
H -1.736 1.328 -0.725
H -0.959 -4.261 0.087
H 3.710 -0.259 -0.869
H 1.294 4.406 -0.717
C 0.335 4.163 -0.282
C 1.816 -1.166 -0.190
C -1.712 1.299 0.363
H -1.058 2.471 2.025

**C=CCCC(=O)O[C@@H](C)CCC, C10H18O2**

Rotational constants (GHz): 1.195, 0.560, 0.415

30
C=CCCC(=O)O[C@@H](C)CCC C10H18O2
H 1.761 -2.010 3.704
H -1.728 1.039 -1.877
H -0.493 -2.427 0.656
C 0.571 -2.501 0.438
C 1.158 -1.834 2.821
H -1.444 1.117 0.591
H -0.336 2.465 0.437
C -0.872 1.552 -1.429
H -2.626 3.271 1.031
H -2.171 3.858 -0.566
C 1.391 -2.786 1.686
H 1.179 -3.801 2.030
H 0.701 -3.317 -0.276
C 1.034 -1.249 -0.265
C 0.704 0.267 -2.928
H 1.562 -0.400 -2.938
C 0.338 0.646 -1.509
H -0.138 -0.224 -3.415
C 0.298 -0.816 2.829
H 1.193 1.106 -1.012
H -0.669 2.429 -2.048
H -3.281 2.501 -0.411
C -1.214 1.995 -0.014
C -2.389 2.962 0.014
H 0.203 -0.180 3.697
O 0.001 -0.553 -0.768
H 2.450 -2.766 1.422
H 0.957 1.162 -3.496
H -0.329 -0.581 1.980
O 2.188 -0.924 -0.384

**C=CCCC(=O)O[C@@H](C)CCC(C)=O, C11H18O3**

Rotational constants (GHz): 0.751, 0.539, 0.371

32
C=CCCC(=O)O[C@@H](C)CCC(C)=O C11H18O3
H -3.034 0.305 2.148
H 2.753 0.745 1.126
C 3.381 0.377 0.313
O 2.759 -1.744 -0.572
C -2.647 0.521 1.154
H -0.960 1.553 3.095
H 1.241 2.384 2.513
C -1.760 -0.634 0.769
H 0.161 -1.930 -0.130
H -1.871 -2.221 -2.387
C -1.284 -2.619 -1.558
H -0.660 -3.430 -1.931
H -1.957 -3.022 -0.805
O -1.535 -1.591 1.467
C 1.470 0.101 -1.374
H -1.583 2.100 0.127
H 4.235 -0.153 0.724
C 0.506 -0.898 -1.990
C -0.411 -1.535 -0.967
H 0.941 0.824 -0.749
O -1.253 -0.465 -0.464
H -0.106 -0.408 -2.749
C 2.560 -0.549 -0.545
H -2.648 2.637 1.419
H 1.975 0.685 -2.150
C -0.768 1.911 2.088
H -3.486 0.549 0.458
C -1.924 1.870 1.137
C 0.448 2.358 1.779
H 0.675 2.726 0.787
H 1.071 -1.692 -2.476
H 3.710 1.244 -0.259